Calculated conformers (isolated molecules, atoms numbered as in the SMILES, hydrogens last, ±0.004 eV)

CC(C)CSSCN(C)C:

conformer	shape	energy above the lowest (eV)
1	C1-C2-C4-S5 173°; C2-C4-S5-S6 -69°; C4-S5-S6-C7 96°; S5-S6-C7-N8 91°; S6-C7-N8-C9 -65°	0.000
2	C1-C2-C4-S5 173°; C2-C4-S5-S6 -176°; C4-S5-S6-C7 -90°; S5-S6-C7-N8 -92°; S6-C7-N8-C9 -65°	0.055
3	C1-C2-C4-S5 -63°; C2-C4-S5-S6 -92°; C4-S5-S6-C7 -95°; S5-S6-C7-N8 -91°; S6-C7-N8-C9 -65°	0.064
4	C1-C2-C4-S5 175°; C2-C4-S5-S6 -73°; C4-S5-S6-C7 100°; S5-S6-C7-N8 -78°; S6-C7-N8-C9 166°	0.069
5	C1-C2-C4-S5 66°; C2-C4-S5-S6 178°; C4-S5-S6-C7 87°; S5-S6-C7-N8 -69°; S6-C7-N8-C9 166°	0.086

CC(C)CSSCc1ccc(F)cc1:

conformer	shape	energy above the lowest (eV)
1	C1-C2-C4-S5 -172°; C2-C4-S5-S6 174°; C4-S5-S6-C7 91°; S5-S6-C7-C8 -58°; S6-C7-C8-C9 -76°	0.000
2	C1-C2-C4-S5 -64°; C2-C4-S5-S6 -164°; C4-S5-S6-C7 89°; S5-S6-C7-C8 -58°; S6-C7-C8-C9 98°	0.002
3	C1-C2-C4-S5 -174°; C2-C4-S5-S6 89°; C4-S5-S6-C7 -104°; S5-S6-C7-C8 68°; S6-C7-C8-C9 69°	0.009
4	C1-C2-C4-S5 -67°; C2-C4-S5-S6 92°; C4-S5-S6-C7 89°; S5-S6-C7-C8 -63°; S6-C7-C8-C9 101°	0.021

CCCSSCC#N:

conformer	shape	energy above the lowest (eV)
1	C1-C2-C3-S4 180°; C2-C3-S4-S5 64°; C3-S4-S5-C6 90°; S4-S5-C6-C7 -68°	0.000
2	C1-C2-C3-S4 178°; C2-C3-S4-S5 176°; C3-S4-S5-C6 91°; S4-S5-C6-C7 -64°	0.026
3	C1-C2-C3-S4 68°; C2-C3-S4-S5 178°; C3-S4-S5-C6 93°; S4-S5-C6-C7 -62°	0.038
4	C1-C2-C3-S4 67°; C2-C3-S4-S5 -92°; C3-S4-S5-C6 -92°; S4-S5-C6-C7 67°	0.044
5	C1-C2-C3-S4 -60°; C2-C3-S4-S5 -69°; C3-S4-S5-C6 102°; S4-S5-C6-C7 -86°	0.045

CCCSSCC(=O)O:

conformer	shape	energy above the lowest (eV)
1	C1-C2-C3-S4 179°; C2-C3-S4-S5 -58°; C3-S4-S5-C6 -90°; S4-S5-C6-C7 79°; S5-C6-C7-O8 1°	0.000
2	C1-C2-C3-S4 -66°; C2-C3-S4-S5 -66°; C3-S4-S5-C6 -78°; S4-S5-C6-C7 -45°; S5-C6-C7-O8 116°	0.037
3	C1-C2-C3-S4 -179°; C2-C3-S4-S5 67°; C3-S4-S5-C6 80°; S4-S5-C6-C7 48°; S5-C6-C7-O8 -118°	0.039
4	C1-C2-C3-S4 -67°; C2-C3-S4-S5 174°; C3-S4-S5-C6 89°; S4-S5-C6-C7 -79°; S5-C6-C7-O8 94°	0.042
5	C1-C2-C3-S4 180°; C2-C3-S4-S5 172°; C3-S4-S5-C6 95°; S4-S5-C6-C7 -75°; S5-C6-C7-O8 1°	0.045

CCCSSCC(F)F:

conformer	shape	energy above the lowest (eV)
1	C1-C2-C3-S4 180°; C2-C3-S4-S5 -68°; C3-S4-S5-C6 -87°; S4-S5-C6-C7 -72°; S5-C6-C7-F8 174°	0.000
2	C1-C2-C3-S4 62°; C2-C3-S4-S5 66°; C3-S4-S5-C6 -94°; S4-S5-C6-C7 -70°; S5-C6-C7-F8 175°	0.004
3	C1-C2-C3-S4 -177°; C2-C3-S4-S5 -66°; C3-S4-S5-C6 94°; S4-S5-C6-C7 71°; S5-C6-C7-F8 -174°	0.007
4	C1-C2-C3-S4 -179°; C2-C3-S4-S5 67°; C3-S4-S5-C6 96°; S4-S5-C6-C7 -63°; S5-C6-C7-F8 -178°	0.009
5	C1-C2-C3-S4 64°; C2-C3-S4-S5 64°; C3-S4-S5-C6 96°; S4-S5-C6-C7 -62°; S5-C6-C7-F8 -179°	0.015

CCCSSCC1CC1:

conformer	shape	energy above the lowest (eV)
1	C1-C2-C3-S4 -65°; C2-C3-S4-S5 -63°; C3-S4-S5-C6 -91°; S4-S5-C6-C7 71°; S5-C6-C7-C8 -163°	0.000
2	C1-C2-C3-S4 64°; C2-C3-S4-S5 62°; C3-S4-S5-C6 93°; S4-S5-C6-C7 -62°; S5-C6-C7-C8 -76°	0.009
3	C1-C2-C3-S4 64°; C2-C3-S4-S5 65°; C3-S4-S5-C6 -95°; S4-S5-C6-C7 -65°; S5-C6-C7-C8 -151°	0.014
4	C1-C2-C3-S4 -65°; C2-C3-S4-S5 -65°; C3-S4-S5-C6 -86°; S4-S5-C6-C7 -67°; S5-C6-C7-C8 -82°	0.018
5	C1-C2-C3-S4 62°; C2-C3-S4-S5 66°; C3-S4-S5-C6 -93°; S4-S5-C6-C7 -179°; S5-C6-C7-C8 80°	0.026